Bond lengths and angles of C=C[C@@]1(C(N)=O)CS[C@@](/C=N\O)(OC)C1 (computed, gas phase, atoms numbered as in the SMILES, hydrogens last):

bond: length (Å)
C1=C2: 1.332
C2-C3: 1.511
C3-C4: 1.540
C4-N5: 1.359
C4=O6: 1.216
C3-C7: 1.559
C7-S8: 1.808
S8-C9: 1.839
C9-C10: 1.515
C10=N11: 1.276
N11-O12: 1.395
C9-O13: 1.401
O13-C14: 1.418
C9-C15: 1.531
C15-C3: 1.554
C1-H16: 1.082
C1-H17: 1.080
C2-H18: 1.082
N5-H19: 1.003
N5-H20: 1.006
C7-H21: 1.088
C7-H22: 1.086
C10-H23: 1.083
O12-H24: 0.960
C14-H25: 1.092
C14-H26: 1.091
C14-H27: 1.085
C15-H28: 1.086
C15-H29: 1.089

angle: value (degrees)
C1-C2-C3: 125.2
C2-C3-C4: 108.4
C2-C3-C7: 108.6
C2-C3-C15: 114.0
C4-C3-C7: 109.1
C4-C3-C15: 109.5
C7-C3-C15: 107.2
C3-C4-N5: 115.2
C3-C4-O6: 122.7
N5-C4-O6: 122.0
C3-C7-S8: 107.8
C7-S8-C9: 88.9
S8-C9-C10: 107.5
S8-C9-O13: 111.1